Calculated positions (bohr), a relaxed molecule. Atoms in the order of the SMILES, hydrogens last

atom x y z
O1 -7.684 1.645 1.464
C2 -5.068 2.014 0.926
C3 -3.747 -0.372 1.791
O4 -4.380 -0.881 4.349
C5 -0.879 -0.198 1.709
O6 -0.012 1.677 3.419
C7 0.161 0.424 -0.886
C8 3.002 0.129 -1.009
C9 4.324 0.380 -3.599
C10 6.126 -1.766 -2.789
C11 4.142 -2.556 -0.799
H12 -8.545 3.226 1.281
H13 -4.774 2.297 -1.095
H14 -4.319 3.632 1.963
H15 -4.355 -1.945 0.590
H16 -6.159 -0.538 4.514
H17 -0.161 -2.053 2.297
H18 -0.838 1.330 5.001
H19 -0.360 2.363 -1.374
H20 -0.715 -0.830 -2.279
H21 3.895 1.373 0.369
H22 3.067 -0.241 -5.113
H23 5.134 2.202 -4.104
H24 7.818 -1.015 -1.892
H25 6.675 -3.149 -4.205
H26 4.810 -3.189 1.040
H27 2.840 -3.959 -1.567

SMILES: OC[C@H](O)[C@H](O)CC1CCC1